## Conformers, computed (isolated molecules, atoms numbered as in the SMILES, hydrogens last, ±0.4 kJ/mol)

### NC(=O)c1nnn(C(=O)O)n1

conformer  shape                                                                                                       ΔE (kJ/mol)
1          H12-N1-C2-O3 1°; N1-C2-C4-N5 0°; N6-N7-C8-O9 0°; N7-C8-O10-H14 0°; hydrogen bond O10-H···N11 2.03 Å         0.0
2          H12-N1-C2-O3 180°; N1-C2-C4-N5 0°; N6-N7-C8-O9 -180°; N7-C8-O10-H14 0°; hydrogen bond O10-H···N6 2.03 Å     5.4
3          H12-N1-C2-O3 -180°; N1-C2-C4-N5 180°; N6-N7-C8-O9 -180°; N7-C8-O10-H14 0°; hydrogen bond O10-H···N6 2.04 Å  5.5
4          H12-N1-C2-O3 0°; N1-C2-C4-N5 0°; N6-N7-C8-O9 -1°; N7-C8-O10-H14 180°                                        7.7
5          H12-N1-C2-O3 -1°; N1-C2-C4-N5 0°; N6-N7-C8-O9 179°; N7-C8-O10-H14 180°                                      8.4

### C1C[C@@H]2CCSC[C@H]2CCO1

conformer  shape                                     ΔE (kJ/mol)
1          C2 on C3 equatorial; C9 on C8 equatorial  0.0
2          C2 on C3 equatorial; C9 on C8 equatorial  4.8
3          differs in other angles                   14.6
4          differs in other angles                   19.4
5          differs in other angles                   27.1